Enthalpies of isomers (computed, gas phase, 298.15 K):

**C10H22 (±1.9 kJ/mol)**

isomer,relative enthalpy (kJ/mol)
CC(C)CCCC(C)(C)C,0.0
CC(C)CCCCC(C)C,9.0

**C9H14F2 (±2 kJ/mol)**

isomer,relative enthalpy (kJ/mol)
FC(F)[C@@H]1C[C@H]2CCC[C@@H]1C2,0.0
CC[C@@H]1CCC=C[C@H]1C(F)F,54.2
C=C(C)[C@@H]1CC[C@@H](C(F)F)C1,65.4
C=C(/C=C/C(C)(C)C)C(F)F,115.2
CC(C)/C=C/[C@@H]1C[C@H]1C(F)F,153.5
CC(C)[C@@H]1C[C@@H]1/C=C/C(F)F,154.2
FC(F)[C@@H]1CC[C@H]1C1CCC1,170.5
C=C[C@@H](CF)C[C@@H](C=C)CF,182.8

**C8H18N3OP (±1 kJ/mol)**

isomer,relative enthalpy (kJ/mol)
C[P@@](CNN)[C@@H]1CO[C@H]2CCN[C@H]21,0.0
C[P@@](CNN)[C@H]1CO[C@H]2CCN[C@H]21,7.3
C[P@@](CNN)[C@H]1CO[C@@H]2CCN[C@H]21,65.5
C[P@@](CNN)[C@@H]1CO[C@H]2CCN[C@@H]21,70.3

**C11H18OSi (±1 kJ/mol)**

isomer,relative enthalpy (kJ/mol)
C=CO[C@@H](C#CC)/C=C/[Si](C)(C)C,0.0
C=CO[C@@H](C#CC)/C=C\[Si](C)(C)C,5.8

**C11H14FNOS (±3 kJ/mol)**

isomer,relative enthalpy (kJ/mol)
O=C(NC1CCCCC1)c1ccsc1F,0.0
CSCC(=O)N(C)Cc1ccc(F)cc1,20.1
CN(C)CC(=O)SCc1ccc(F)cc1,71.2
CN(C)COC(=S)Cc1ccc(F)cc1,99.3
CN(C)CC(=S)OCc1ccc(F)cc1,130.0

**C12H13ClF2N2O3 (±1.3 kJ/mol)**

isomer,relative enthalpy (kJ/mol)
Oc1cc(O[C@@H]2C[C@@H](N(O)C(F)F)[C@H]3C[C@H]32)cc(Cl)n1,0.0
Oc1cc(O[C@@H]2C[C@@H](N(O)C(F)F)[C@@H]3C[C@@H]32)cc(Cl)n1,0.6
Oc1cc(O[C@@H]2C[C@H](N(O)C(F)F)[C@@H]3C[C@@H]32)cc(Cl)n1,1.2

**C16H22N2O2S2 (±4 kJ/mol)**

isomer,relative enthalpy (kJ/mol)
CS(=O)(=O)c1ccc(C#N)c(NCSC2CCCCCC2)c1,0.0
CCC(=O)[C@@H]1[C@@H](CO)CCCC[C@H]1Sc1cnc2c(n1)SC2,55.8

**C12H15N (±1 kJ/mol)**

isomer,relative enthalpy (kJ/mol)
C[C@@H]1C[C@H]1/C=C/c1ccc(N)cc1,0.0
C[C@@H]1C[C@H]1/C=C\c1ccc(N)cc1,6.3
C[C@@H]1C[C@@H]1/C=C/c1ccc(N)cc1,6.6
C[C@@H]1C[C@@H]1/C=C\c1ccc(N)cc1,9.9